Computed electron affinities of radicals (isolated molecules, 298.15 K, machine-learned potential, ±0.5 kcal/mol)

| radical | anion | electron affinity (kcal/mol) |
| --- | --- | --- |
| CC=CC=C[N]C(C)=O | CC=CC=C[N-]C(C)=O | 52.5 |
| [CH2]C(=O)NC=CC=CC | [CH2-]C(=O)NC=CC=CC | 46.2 |